Conformers, calculated (gas phase, atoms numbered as in the SMILES, hydrogens last, from a machine-learned potential, ±0.4 kJ/mol):

CO[C@@H]1C[C@@H]1[C@@H](COC(C)C)S[C@H]1CCC[C@@H]2NC[C@H]21

conformer: shape, ΔE (kJ/mol)
1: C1-O2-C3-C4 -81°; C4-C5-C6-C7 73°; C5-C6-C7-O8 58°; C6-C7-O8-C9 112°; C7-O8-C9-C10 79°; S12 on C13 axial; N18 on C17 equatorial; C19 on C20 equatorial, 0.00
2: C1-O2-C3-C4 166°; C4-C5-C6-C7 77°; C5-C6-C7-O8 -173°; C6-C7-O8-C9 -113°; C7-O8-C9-C10 156°; S12 on C13 axial; N18 on C17 equatorial; C19 on C20 equatorial, 3.25
3: C1-O2-C3-C4 168°; C4-C5-C6-C7 81°; C5-C6-C7-O8 -59°; C6-C7-O8-C9 -173°; C7-O8-C9-C10 166°; S12 on C13 axial; N18 on C17 equatorial; C19 on C20 equatorial, 4.71
4: C1-O2-C3-C4 -76°; C4-C5-C6-C7 -150°; C5-C6-C7-O8 -60°; C6-C7-O8-C9 -85°; C7-O8-C9-C10 -84°, 6.04
5: C1-O2-C3-C4 168°; C4-C5-C6-C7 79°; C5-C6-C7-O8 -59°; C6-C7-O8-C9 -170°; C7-O8-C9-C10 -67°, 6.10

CO[C@@H]1C[C@@H]1[C@@H](COC(C)C)S[C@H]1CCC[C@H]2NC[C@H]12

1: C1-O2-C3-C4 -81°; C4-C5-C6-C7 79°; C5-C6-C7-O8 -67°; C6-C7-O8-C9 -77°; C7-O8-C9-C10 165°; S12 on C13 equatorial; N18 on C17 equatorial; C19 on C20 equatorial, 0.00
2: C1-O2-C3-C4 -79°; C4-C5-C6-C7 72°; C5-C6-C7-O8 61°; C6-C7-O8-C9 172°; C7-O8-C9-C10 73°, 2.44
3: C1-O2-C3-C4 169°; C4-C5-C6-C7 73°; C5-C6-C7-O8 54°; C6-C7-O8-C9 -172°; C7-O8-C9-C10 -70°; S12 on C13 equatorial; N18 on C17 equatorial; C19 on C20 equatorial, 5.56
4: C1-O2-C3-C4 164°; C4-C5-C6-C7 74°; C5-C6-C7-O8 57°; C6-C7-O8-C9 170°; C7-O8-C9-C10 159°, 6.13
5: C1-O2-C3-C4 -80°; C4-C5-C6-C7 77°; C5-C6-C7-O8 -67°; C6-C7-O8-C9 168°; C7-O8-C9-C10 57°; S12 on C13 equatorial; N18 on C17 equatorial; C19 on C20 equatorial, 10.03

CO[C@@H]1C[C@H]1[C@@H](COC(C)C)S[C@@H]1CCC[C@@H]2NC[C@H]21

1: C1-O2-C3-C4 152°; C4-C5-C6-C7 156°; C5-C6-C7-O8 -169°; C6-C7-O8-C9 -166°; C7-O8-C9-C10 -156°; S12 on C13 equatorial; N18 on C17 equatorial; C19 on C20 equatorial, 0.00
2: C1-O2-C3-C4 -82°; C4-C5-C6-C7 -76°; C5-C6-C7-O8 72°; C6-C7-O8-C9 -124°; C7-O8-C9-C10 -71°; S12 on C13 equatorial; N18 on C17 equatorial; C19 on C20 equatorial, 9.89
3: C1-O2-C3-C4 152°; C4-C5-C6-C7 153°; C5-C6-C7-O8 -65°; C6-C7-O8-C9 -87°; C7-O8-C9-C10 158°; S12 on C13 equatorial; N18 on C17 equatorial; C19 on C20 equatorial, 13.64
4: C1-O2-C3-C4 151°; C4-C5-C6-C7 -90°; C5-C6-C7-O8 -64°; C6-C7-O8-C9 -176°; C7-O8-C9-C10 67°; S12 on C13 equatorial; N18 on C17 equatorial; C19 on C20 equatorial, 14.35